## Calculated conformers (gas phase, atoms numbered as in the SMILES, hydrogens last, from a machine-learned potential, ±0.1 kcal/mol)

### C=C(C)c1cccc(-c2ccc(C)cc2)c1

conformer  shape                                  ΔE (kcal/mol)
1          C1-C2-C4-C5 29°; C7-C8-C9-C10 39°      0.00
2          C1-C2-C4-C5 -147°; C7-C8-C9-C10 -142°  0.01

### C=C(C)c1cccc(-c2ccc(F)cc2)c1

conformer  shape                                ΔE (kcal/mol)
1          C1-C2-C4-C5 -150°; C7-C8-C9-C10 39°  0.00
2          C1-C2-C4-C5 32°; C7-C8-C9-C10 38°    0.03

### C=C(C)c1cccc(C#CC)c1

conformer  shape             ΔE (kcal/mol)
1          C1-C2-C4-C5 29°   0.00
2          C1-C2-C4-C5 151°  0.05

### C=C(C)c1cccc(C(=O)OC)c1

conformer  shape                                                      ΔE (kcal/mol)
1          C1-C2-C4-C5 27°; C7-C8-C9-O10 179°; C8-C9-O11-C12 180°     0.00
2          C1-C2-C4-C5 -28°; C7-C8-C9-O10 0°; C8-C9-O11-C12 180°      0.12
3          C1-C2-C4-C5 -156°; C7-C8-C9-O10 180°; C8-C9-O11-C12 -180°  0.16
4          C1-C2-C4-C5 -152°; C7-C8-C9-O10 2°; C8-C9-O11-C12 -179°    0.18

### C=C(C)c1cccc(C(C)(C)C)c1

conformer  shape                                ΔE (kcal/mol)
1          C1-C2-C4-C5 28°; C7-C8-C9-C10 1°     0.00
2          C1-C2-C4-C5 149°; C7-C8-C9-C10 118°  0.03

### C=C(C)c1cccc(C)c1

conformer  shape             ΔE (kcal/mol)
1          C1-C2-C4-C5 150°  0.00
2          C1-C2-C4-C5 28°   0.01